Electron affinities of radicals (computed, isolated molecules, 298.15 K, ±0.02 eV):

radical                 anion                    electron affinity (eV)
CC(C)C1CC[C](C(=O)O)C1  CC(C)C1CC[C-](C(=O)O)C1  1.469
CC(C)C1CCC(C([O])=O)C1  CC(C)C1CCC(C(=O)[O-])C1  3.427